**Computed enthalpies of isomers (isolated molecules, 298.15 K)**

**C13H24O (±0.01 eV)**

{"isomer": "CC[C@@]12CCCCC[C@@H]1CCCOC2", "relative_enthalpy_ev": 0.000}
{"isomer": "CC[C@@]12CCCCC[C@H]1CCCOC2", "relative_enthalpy_ev": 0.078}

**C9H7ClF3NO (±0.03 eV)**

{"isomer": "O=N[C@@H](Cc1ccc(Cl)cc1)C(F)(F)F", "relative_enthalpy_ev": 0.634}
{"isomer": "O/N=C(\\Cc1ccc(Cl)cc1)C(F)(F)F", "relative_enthalpy_ev": 0.000}

**C11H10ClFO2 (±0.03 eV)**

{"isomer": "O=C(CCF)C(=O)Cc1ccc(Cl)cc1", "relative_enthalpy_ev": 0.175}
{"isomer": "O=C(/C=C/CCl)OCc1ccc(F)cc1", "relative_enthalpy_ev": 0.168}
{"isomer": "O=C(/C=C/c1ccc(F)cc1)OCCCl", "relative_enthalpy_ev": 0.000}
{"isomer": "O=C(CCCl)C(=O)Cc1ccc(F)cc1", "relative_enthalpy_ev": 0.088}

**C11H12F3N (±0.03 eV)**

{"isomer": "CN(/C=C/c1ccccc1)CC(F)(F)F", "relative_enthalpy_ev": 0.834}
{"isomer": "Cc1cc(C(F)(F)F)cc2c1CNCC2", "relative_enthalpy_ev": 0.000}
{"isomer": "CN(/C=C/C(F)(F)F)Cc1ccccc1", "relative_enthalpy_ev": 0.845}
{"isomer": "FC(F)(F)N1CC[C@@H](c2ccccc2)C1", "relative_enthalpy_ev": 0.155}
{"isomer": "C/N=C(\\Cc1ccc(C)cc1)C(F)(F)F", "relative_enthalpy_ev": 0.676}
{"isomer": "NCc1cccc(/C=C/CC(F)(F)F)c1", "relative_enthalpy_ev": 0.486}

**C20H26N2OS (±0.015 eV)**

{"isomer": "c1ccc(CCC[C@@H]2C[C@@H]3CSN[C@@H]23)c(CCCc2cocn2)c1", "relative_enthalpy_ev": 0.831}
{"isomer": "c1ccc(CCC[C@@H]2C[C@@H]3CSN[C@H]23)c(CCCc2cocn2)c1", "relative_enthalpy_ev": 0.000}
{"isomer": "c1ccc(CCC[C@@H]2C[C@H]3CSN[C@@H]23)c(CCCc2cocn2)c1", "relative_enthalpy_ev": 0.037}
{"isomer": "c1ccc(CCC[C@@H]2C[C@H]3CSN[C@H]23)c(CCCc2cocn2)c1", "relative_enthalpy_ev": 0.834}

**C6H16O3Si (±0.02 eV)**

{"isomer": "C[Si](C)(C)[C@@H](O)[C@H](O)CO", "relative_enthalpy_ev": 0.596}
{"isomer": "C[Si](C)(C)C[C@@H](O)C(O)O", "relative_enthalpy_ev": 0.000}
{"isomer": "COC(O)(O)C[Si](C)(C)C", "relative_enthalpy_ev": 0.097}
{"isomer": "COC([SiH3])(CCCO)OC", "relative_enthalpy_ev": 2.800}

**C20H29N3O (±0.015 eV)**

{"isomer": "OC[C@@]1(/N=C/[C@@H]2CCCc3ccccc32)C[C@H]2NCCC[C@@H]2CN1", "relative_enthalpy_ev": 0.000}
{"isomer": "OC[C@@]1(/N=C/[C@H]2CCCc3ccccc32)C[C@H]2NCCC[C@@H]2CN1", "relative_enthalpy_ev": 0.235}
{"isomer": "OC[C@@]1(/N=C/[C@H]2CCCc3ccccc32)C[C@@H]2NCCC[C@@H]2CN1", "relative_enthalpy_ev": 0.303}
{"isomer": "OC[C@@]1(/N=C/[C@H]2CCCc3ccccc32)C[C@H]2NCCC[C@H]2CN1", "relative_enthalpy_ev": 0.146}

**C5H8ClNO2 (±0.008 eV)**

{"isomer": "COC(=O)C/C=N/CCl", "relative_enthalpy_ev": 0.000}
{"isomer": "COC(=O)C/C=N\\CCl", "relative_enthalpy_ev": 0.121}